**Computed bonds broken and formed (isolated molecules, 298.15 K, bond dissociation enthalpies in kJ/mol, from a machine-learned potential, ±2 kJ/mol)**

O=C(CCF)COC(F)(F)F + ammonia, N → NC(=O)COC(F)(F)F + CCF; broken C-C in O=C(CCF)COC(F)(F)F 358.7, N-H in ammonia, N 448.6; formed C-N in NC(=O)COC(F)(F)F 428.4, C-H in CCF 430.6; ΔH 807.3 - 859.0 = -51.7 kJ/mol

Cc1cccnc1C(C)C + hydrogen peroxide, OO → 2-propanol, CC(C)O + Cc1cccnc1O; broken C-C in Cc1cccnc1C(C)C 403.1, O-O in hydrogen peroxide, OO 209.5; formed C-O in 2-propanol, CC(C)O 398.9, C-O in Cc1cccnc1O 481.9; ΔH 612.6 - 880.8 = -268.2 kJ/mol